# Conformers (computed, isolated molecules, atoms numbered as in the SMILES, hydrogens last, machine-learned potential, ±0.1 kcal/mol)

## CC(=O)C(C)(C)CCl

| conformer | shape | ΔE (kcal/mol) |
| --- | --- | --- |
| 1 | C1-C2-C4-C5 164°; C2-C4-C7-Cl8 59° | 0.00 |
| 2 | C1-C2-C4-C5 -46°; C2-C4-C7-Cl8 -179° | 0.07 |
| 3 | C1-C2-C4-C5 35°; C2-C4-C7-Cl8 179° | 1.21 |

## CC(=O)Nc1ncc(C(=O)O)cn1

| conformer | shape | ΔE (kcal/mol) |
| --- | --- | --- |
| 1 | C1-C2-N4-C5 1°; C2-N4-C5-N6 179°; C7-C8-C9-O10 180°; C8-C9-O11-H19 180° | 0.00 |
| 2 | C1-C2-N4-C5 -1°; C2-N4-C5-N6 180°; C7-C8-C9-O10 1°; C8-C9-O11-H19 -180° | 0.01 |
| 3 | C1-C2-N4-C5 179°; C2-N4-C5-N6 171°; C7-C8-C9-O10 -1°; C8-C9-O11-H19 -180° | 3.81 |
| 4 | C1-C2-N4-C5 0°; C2-N4-C5-N6 180°; C7-C8-C9-O10 166°; C8-C9-O11-H19 -6° | 7.17 |
| 5 | C1-C2-N4-C5 -1°; C2-N4-C5-N6 179°; C7-C8-C9-O10 -13°; C8-C9-O11-H19 -6° | 7.25 |

## C1CNCC[C@@H]2C[C@@H]2C1

| conformer | shape | ΔE (kcal/mol) |
| --- | --- | --- |
| 1 | differs in other angles | 0.00 |
| 2 | differs in other angles | 1.21 |
| 3 | differs in other angles | 7.00 |
| 4 | differs in other angles | 7.88 |

## C1CNCC[C@@H]2C[C@H]2C1

| conformer | shape | ΔE (kcal/mol) |
| --- | --- | --- |
| 1 | differs in other angles | 0.00 |
| 2 | differs in other angles | 1.93 |
| 3 | differs in other angles | 3.85 |

## COC1=C[C@@H](c2ccccc2)C1

| conformer | shape | ΔE (kcal/mol) |
| --- | --- | --- |
| 1 | C1-O2-C3-C4 0°; C4-C5-C6-C7 -144° | 0.00 |
| 2 | C1-O2-C3-C4 0°; C4-C5-C6-C7 23° | 0.07 |
| 3 | C1-O2-C3-C4 -179°; C4-C5-C6-C7 39° | 3.00 |

## CO/C=N\CCOC

| conformer | shape | ΔE (kcal/mol) |
| --- | --- | --- |
| 1 | C1-O2-C3-N4 -180°; C3-N4-C5-C6 179°; N4-C5-C6-O7 179°; C5-C6-O7-C8 -180° | 0.00 |
| 2 | C1-O2-C3-N4 -176°; C3-N4-C5-C6 115°; N4-C5-C6-O7 -70°; C5-C6-O7-C8 177° | 0.52 |
| 3 | C1-O2-C3-N4 178°; C3-N4-C5-C6 90°; N4-C5-C6-O7 176°; C5-C6-O7-C8 180° | 0.70 |
| 4 | C1-O2-C3-N4 -180°; C3-N4-C5-C6 -169°; N4-C5-C6-O7 73°; C5-C6-O7-C8 -175° | 0.72 |
| 5 | C1-O2-C3-N4 175°; C3-N4-C5-C6 92°; N4-C5-C6-O7 174°; C5-C6-O7-C8 180° | 0.72 |